# Bond strengths (computed, isolated molecules, 298.15 K, ±0.6 kcal/mol)

## CNC(=O)OCCl

| bond | radicals formed | bond dissociation enthalpy (kcal/mol) |
| --- | --- | --- |
| C-N | [CH3] + [NH]C(=O)OCCl | 95.0 |
| C-N | C[NH] + O=[C]OCCl | 101.8 |
| C-O | CN[C]=O + [O]CCl | 95.0 |
| C-O | CNC([O])=O + [CH2]Cl | 85.4 |
| C-Cl | [CH2]OC(=O)NC + [Cl] | 81.5 |
| C-H | [CH2]NC(=O)OCCl + [H] | 94.4 |
| N-H | C[N]C(=O)OCCl + [H] | 106.8 |
| C-H | CNC(=O)O[CH]Cl + [H] | 97.1 |

## C=CC1COC(S)C1

| bond | radicals formed | bond dissociation enthalpy (kcal/mol) |
| --- | --- | --- |
| C-C | [CH]=C + SC1C[CH]CO1 | 98.7 |
| C-S | C=CC1C[CH]OC1 + [SH] | 71.3 |
| C-H | [CH]=CC1COC(S)C1 + [H] | 111.7 |
| C-H | C=[C]C1COC(S)C1 + [H] | 108.7 |
| C-H | C=C[C]1COC(S)C1 + [H] | 83.2 |
| C-H | C=CC1[CH]OC(S)C1 + [H] | 94.7 |
| C-H | C=CC1CO[C](S)C1 + [H] | 92.1 |
| S-H | C=CC1COC([S])C1 + [H] | 87.8 |
| C-H | C=CC1[CH]C(S)OC1 + [H] | 97.6 |

## N#CC(O)CC(=O)O

| bond | radicals formed | bond dissociation enthalpy (kcal/mol) |
| --- | --- | --- |
| C-C | [C]#N + O=C(O)C[CH]O | 111.9 |
| C-O | N#C[CH]CC(=O)O + [OH] | 86.4 |
| C-C | N#C[CH]O + [CH2]C(=O)O | 75.3 |
| C-C | [CH2]C(O)C#N + O=[C]O | 95.1 |
| C-O | N#CC(O)C[C]=O + [OH] | 111.4 |
| C-H | N#C[C](O)CC(=O)O + [H] | 86.3 |
| O-H | N#CC([O])CC(=O)O + [H] | 110.5 |
| C-H | N#CC(O)[CH]C(=O)O + [H] | 98.8 |
| O-H | N#CC(O)CC([O])=O + [H] | 113.2 |

## O=C(O)c1nc2ccc(S)cc2[nH]1

| bond | radicals formed | bond dissociation enthalpy (kcal/mol) |
| --- | --- | --- |
| C-O | O=[C]c1nc2ccc(S)cc2[nH]1 + [OH] | 112.8 |
| C-C | O=[C]O + Sc1ccc2n[c][nH]c2c1 | 111.4 |
| C-S | O=C(O)c1nc2cc[c]cc2[nH]1 + [SH] | 87.7 |
| O-H | [O]C(=O)c1nc2ccc(S)cc2[nH]1 + [H] | 114.2 |
| C-H | O=C(O)c1nc2[c]cc(S)cc2[nH]1 + [H] | 114.9 |
| C-H | O=C(O)c1nc2c[c]c(S)cc2[nH]1 + [H] | 113.3 |
| S-H | O=C(O)c1nc2ccc([S])cc2[nH]1 + [H] | 79.8 |
| C-H | O=C(O)c1nc2ccc(S)[c]c2[nH]1 + [H] | 114.3 |
| N-H | O=C(O)C1=Nc2ccc(S)cc2[N]1 + [H] | 101.6 |

## C#CN(C(C)OC1Cc2ncc(N)cc2CN1)C(C)(C)C

| bond | radicals formed | bond dissociation enthalpy (kcal/mol) |
| --- | --- | --- |
| C-N | [C]#C + CC([N]C(C)(C)C)OC1Cc2ncc(N)cc2CN1 | 115.1 |
| C-N | C#C[N]C(C)(C)C + C[CH]OC1Cc2ncc(N)cc2CN1 | 66.5 |
| C-C | C#CN([CH]OC1Cc2ncc(N)cc2CN1)C(C)(C)C + [CH3] | 85.2 |
| C-O | C#CN([CH]C)C(C)(C)C + Nc1cnc2c(c1)CNC([O])C2 | 84.8 |
| C-O | C#CN(C(C)[O])C(C)(C)C + Nc1cnc2c(c1)CN[CH]C2 | 85.6 |
| C-N | C#CN(C(C)OC1Cc2nc[c]cc2CN1)C(C)(C)C + [NH2] | 103.8 |
| C-N | C#C[N]C(C)OC1Cc2ncc(N)cc2CN1 + C[C](C)C | 66.5 |
| C-C | C#CN([C](C)C)C(C)OC1Cc2ncc(N)cc2CN1 + [CH3] | 82.3 |
| C-H | [C]#CN(C(C)OC1Cc2ncc(N)cc2CN1)C(C)(C)C + [H] | 112.9 |
| C-H | C#CN([C](C)OC1Cc2ncc(N)cc2CN1)C(C)(C)C + [H] | 95.2 |
| C-H | C#CN(C([CH2])OC1Cc2ncc(N)cc2CN1)C(C)(C)C + [H] | 103.3 |
| C-H | C#CN(C(C)O[C]1Cc2ncc(N)cc2CN1)C(C)(C)C + [H] | 95.1 |
| C-H | C#CN(C(C)OC1[CH]c2ncc(N)cc2CN1)C(C)(C)C + [H] | 88.5 |
| C-H | C#CN(C(C)OC1Cc2n[c]c(N)cc2CN1)C(C)(C)C + [H] | 106.2 |
| N-H | C#CN(C(C)OC1Cc2ncc([NH])cc2CN1)C(C)(C)C + [H] | 90.0 |
| C-H | C#CN(C(C)OC1Cc2ncc(N)[c]c2CN1)C(C)(C)C + [H] | 112.1 |
| C-H | C#CN(C(C)OC1Cc2ncc(N)cc2[CH]N1)C(C)(C)C + [H] | 79.6 |
| N-H | C#CN(C(C)OC1Cc2ncc(N)cc2C[N]1)C(C)(C)C + [H] | 95.7 |
| C-H | C#CN(C(C)OC1Cc2ncc(N)cc2CN1)C([CH2])(C)C + [H] | 102.4 |

## CCCNS(=O)(=O)c1cccc(OC)c1

| bond | radicals formed | bond dissociation enthalpy (kcal/mol) |
| --- | --- | --- |
| C-C | [CH3] + [CH2]CNS(=O)(=O)c1cccc(OC)c1 | 90.2 |
| C-C | [CH2]C + [CH2]NS(=O)(=O)c1cccc(OC)c1 | 84.8 |
| C-N | [CH2]CC + COc1cccc(S([NH])(=O)=O)c1 | 89.9 |
| N-S | CCC[NH] + COc1cccc([S](=O)=O)c1 | 74.3 |
| C-S | CCCN[S](=O)=O + COc1c[c]ccc1 | 85.4 |
| C-O | CCCNS(=O)(=O)c1c[c]ccc1 + C[O] | 102.7 |
| C-O | CCCNS(=O)(=O)c1cccc([O])c1 + [CH3] | 67.5 |
| C-H | [CH2]CCNS(=O)(=O)c1cccc(OC)c1 + [H] | 101.8 |
| C-H | C[CH]CNS(=O)(=O)c1cccc(OC)c1 + [H] | 99.2 |
| C-H | CC[CH]NS(=O)(=O)c1cccc(OC)c1 + [H] | 94.3 |
| N-H | CCC[N]S(=O)(=O)c1cccc(OC)c1 + [H] | 102.2 |
| C-H | CCCNS(=O)(=O)c1[c]ccc(OC)c1 + [H] | 115.2 |
| C-H | CCCNS(=O)(=O)c1c[c]cc(OC)c1 + [H] | 113.0 |
| C-H | CCCNS(=O)(=O)c1cc[c]c(OC)c1 + [H] | 113.5 |
| C-H | [CH2]Oc1cccc(S(=O)(=O)NCCC)c1 + [H] | 98.2 |
| C-H | CCCNS(=O)(=O)c1[c]c(OC)ccc1 + [H] | 114.2 |

## CC(=O)c1ccc2ccc(N(C)C)nc2c1

| bond | radicals formed | bond dissociation enthalpy (kcal/mol) |
| --- | --- | --- |
| C-C | [CH3] + CN(C)c1ccc2ccc([C]=O)cc2n1 | 85.0 |
| C-C | C[C]=O + CN(C)c1ccc2cc[c]cc2n1 | 98.2 |
| C-N | CC(=O)c1ccc2cc[c]nc2c1 + C[N]C | 96.5 |
| C-N | C[N]c1ccc2ccc(C(C)=O)cc2n1 + [CH3] | 74.8 |
| C-H | [CH2]C(=O)c1ccc2ccc(N(C)C)nc2c1 + [H] | 96.6 |
| C-H | CC(=O)c1[c]cc2ccc(N(C)C)nc2c1 + [H] | 113.4 |
| C-H | CC(=O)c1c[c]c2ccc(N(C)C)nc2c1 + [H] | 112.5 |
| C-H | CC(=O)c1ccc2[c]cc(N(C)C)nc2c1 + [H] | 112.4 |
| C-H | CC(=O)c1ccc2c[c]c(N(C)C)nc2c1 + [H] | 110.5 |
| C-H | [CH2]N(C)c1ccc2ccc(C(C)=O)cc2n1 + [H] | 90.5 |
| C-H | CC(=O)c1[c]c2nc(N(C)C)ccc2cc1 + [H] | 113.7 |

## CN(C)C1COC(c2ccccc2)C1

| bond | radicals formed | bond dissociation enthalpy (kcal/mol) |
| --- | --- | --- |
| C-N | [CH3] + C[N]C1COC(c2ccccc2)C1 | 78.0 |
| C-N | C[N]C + [CH]1COC(c2ccccc2)C1 | 77.7 |
| C-C | CN(C)C1C[CH]OC1 + [c]1ccccc1 | 97.9 |
| C-H | [CH2]N(C)C1COC(c2ccccc2)C1 + [H] | 93.1 |
| C-H | CN(C)[C]1COC(c2ccccc2)C1 + [H] | 91.2 |
| C-H | CN(C)C1[CH]OC(c2ccccc2)C1 + [H] | 93.6 |
| C-H | CN(C)C1CO[C](c2ccccc2)C1 + [H] | 80.2 |
| C-H | CN(C)C1COC(c2[c]cccc2)C1 + [H] | 112.0 |
| C-H | CN(C)C1COC(c2c[c]ccc2)C1 + [H] | 112.4 |
| C-H | CN(C)C1COC(c2cc[c]cc2)C1 + [H] | 112.9 |
| C-H | CN(C)C1[CH]C(c2ccccc2)OC1 + [H] | 98.9 |